## Computed reaction thermochemistry (isolated molecules, 298.15 K, ±0.6 to 1.2 kcal/mol)

reaction	type	ΔH (kcal/mol)	Gibbs energy of reaction (kcal/mol)	log10 K
COC(O)(CCN)Cc1ccccc1 -> NCCC(=O)Cc1ccccc1 + CO (methanol)	reverse of the addition of methanol to the carbonyl group	9.4	-4.7	3.5
NCCC(=O)Cc1ccccc1[N+](=O)[O-] + O (water) -> NCCC(=O)Cc1ccccc1 + O[N+](=O)[O-] (nitric acid)	reverse of the nitration of the aromatic ring with nitric acid	29.5	27.5	-20.2
NCCC(=O)Cc1ccc(Cl)cc1 + Cl (hydrogen chloride) -> NCCC(=O)Cc1ccccc1 + ClCl (chlorine)	reverse of the chlorination of the aromatic ring	29.1	28.6	-21.0
NCCC(O)Cc1ccccc1 -> NCCC(=O)Cc1ccccc1 + [H][H] (hydrogen)	reverse of the hydrogenation of the C=O bond	16.2	7.0	-5.1
CC(CCl)c1cc([SiH3])no1 + Cl (hydrogen chloride) -> CC(C)c1cc([SiH3])no1 + ClCl (chlorine)	reverse of the chlorination of a saturated carbon	27.8	27.2	-20.0
CC(C)c1onc([SiH3])c1[N+](=O)[O-] + O (water) -> CC(C)c1cc([SiH3])no1 + O[N+](=O)[O-] (nitric acid)	reverse of the nitration of the aromatic ring with nitric acid	28.3	26.1	-19.1
CC(C)c1onc([SiH3])c1Cl + Cl (hydrogen chloride) -> CC(C)c1cc([SiH3])no1 + ClCl (chlorine)	reverse of the chlorination of the aromatic ring	26.6	26.0	-19.0
CC(=O)O (acetic acid) + NCS(=O)(=O)NCO -> CC(=O)NCS(=O)(=O)NCO + O (water)	reverse of the hydrolysis of the C(=O)-N bond	-4.5	-2.6	1.9
CC(=O)NC(Cl)S(=O)(=O)NCO + Cl (hydrogen chloride) -> CC(=O)NCS(=O)(=O)NCO + ClCl (chlorine)	reverse of the chlorination of a saturated carbon	24.9	24.1	-17.6
CC (ethane) + O=CNCS(=O)(=O)NCO -> CC(=O)NCS(=O)(=O)NCO + C (methane)	reverse of the exchange of groups with methane	-10.2	-9.5	7.0
CC(=O)NCS(=O)(=O)NC(O)Cl + Cl (hydrogen chloride) -> CC(=O)NCS(=O)(=O)NCO + ClCl (chlorine)	reverse of the chlorination of a saturated carbon	27.6	27.0	-19.8
CS(=O)(=O)c1ccc(C(F)(F)F)cc1Cl + Cl (hydrogen chloride) -> CS(=O)(=O)c1ccc(C(F)(F)F)cc1 + ClCl (chlorine)	reverse of the chlorination of the aromatic ring	24.8	23.9	-17.5
Cc1ccc(S(C)(=O)=O)cc1 + FC(F)F (fluoroform) -> CS(=O)(=O)c1ccc(C(F)(F)F)cc1 + C (methane)	reverse of the exchange of groups with methane	-3.2	-0.8	0.6
CS(=O)(=O)c1ccc(C(F)(F)F)c([N+](=O)[O-])c1 + O (water) -> CS(=O)(=O)c1ccc(C(F)(F)F)cc1 + O[N+](=O)[O-] (nitric acid)	reverse of the nitration of the aromatic ring with nitric acid	19.9	18.2	-13.3
O=S(=O)(CCl)c1ccc(C(F)(F)F)cc1 + Cl (hydrogen chloride) -> CS(=O)(=O)c1ccc(C(F)(F)F)cc1 + ClCl (chlorine)	reverse of the chlorination of a saturated carbon	22.9	22.0	-16.2
CN(c1cc([N+](=O)[O-])c(NN)c2nc(C#N)[nH]c12)C1CCCSC1Cl + O (water) -> CN(c1ccc(NN)c2nc(C#N)[nH]c12)C1CCCSC1Cl + O[N+](=O)[O-] (nitric acid)	reverse of the nitration of the aromatic ring with nitric acid	30.5	28.8	-21.1
C#N (hydrogen cyanide) + Cc1nc2c(NN)ccc(N(C)C3CCCSC3Cl)c2[nH]1 -> CN(c1ccc(NN)c2nc(C#N)[nH]c12)C1CCCSC1Cl + C (methane)	reverse of the exchange of groups with methane	-2.5	-1.7	1.2
CN(c1ccc(NN)c2nc(C#N)[nH]c12)C1CC(Cl)CSC1Cl + Cl (hydrogen chloride) -> CN(c1ccc(NN)c2nc(C#N)[nH]c12)C1CCCSC1Cl + ClCl (chlorine)	reverse of the chlorination of a saturated carbon	30.3	29.3	-21.5
CN(c1c(Cl)cc(NN)c2nc(C#N)[nH]c12)C1CCCSC1Cl + Cl (hydrogen chloride) -> CN(c1ccc(NN)c2nc(C#N)[nH]c12)C1CCCSC1Cl + ClCl (chlorine)	reverse of the chlorination of the aromatic ring	28.4	28.1	-20.6
CCNC(=O)NCF + NC=O (formamide) -> NC(=O)CNC(=O)NCF + C (methane)	reverse of the exchange of groups with methane	-9.4	-6.4	4.7
N (ammonia) + O=C(O)CNC(=O)NCF -> NC(=O)CNC(=O)NCF + O (water)	reverse of the hydrolysis of the C(=O)-N bond	-2.3	-1.5	1.1
NC(=O)CNC(=O)O + NCF -> NC(=O)CNC(=O)NCF + O (water)	reverse of the hydrolysis of the C(=O)-N bond	-0.1	1.4	-1.0
NC(=O)CNC(=O)NC(F)Cl + Cl (hydrogen chloride) -> NC(=O)CNC(=O)NCF + ClCl (chlorine)	reverse of the chlorination of a saturated carbon	29.1	29.7	-21.8
CN=C(CS(C)(=O)=O)c1cc([N+](=O)[O-])cs1 + O (water) -> CN=C(CS(C)(=O)=O)c1cccs1 + O[N+](=O)[O-] (nitric acid)	reverse of the nitration of the aromatic ring with nitric acid	28.6	27.1	-19.9
CN=C(CS(=O)(=O)CCl)c1cccs1 + Cl (hydrogen chloride) -> CN=C(CS(C)(=O)=O)c1cccs1 + ClCl (chlorine)	reverse of the chlorination of a saturated carbon	24.1	23.1	-16.9
CNC(CS(C)(=O)=O)c1cccs1 -> CN=C(CS(C)(=O)=O)c1cccs1 + [H][H] (hydrogen)	reverse of the hydrogenation of the C=N bond	21.2	12.8	-9.4
CCS(C)(=O)=O + CN=Cc1cccs1 -> CN=C(CS(C)(=O)=O)c1cccs1 + C (methane)	reverse of the exchange of groups with methane	-1.6	1.6	-1.2
Clc1cncc(Cc2ccccc2)c1Br + Cl (hydrogen chloride) -> Brc1ccncc1Cc1ccccc1 + ClCl (chlorine)	reverse of the chlorination of the aromatic ring	26.6	25.8	-18.9
O=[N+]([O-])c1cc(Br)c(Cc2ccccc2)cn1 + O (water) -> Brc1ccncc1Cc1ccccc1 + O[N+](=O)[O-] (nitric acid)	reverse of the nitration of the aromatic ring with nitric acid	27.8	26.1	-19.2
Clc1ccncc1Cc1ccccc1 + Br (hydrogen bromide) -> Brc1ccncc1Cc1ccccc1 + Cl (hydrogen chloride)	reverse of the exchange of bromine for chlorine	-1.1	-0.9	0.7
Cc1ccccc1 (toluene) + Cc1cnccc1Br -> Brc1ccncc1Cc1ccccc1 + C (methane)	reverse of the exchange of groups with methane	-2.3	1.2	-0.9
CSc1cc(CCC2CC2)ccc1Cl + Cl (hydrogen chloride) -> CSc1cccc(CCC2CC2)c1 + ClCl (chlorine)	reverse of the chlorination of the aromatic ring	27.8	27.3	-20.0
CSc1cc(Cl)cc(CCC2CC2)c1 + Cl (hydrogen chloride) -> CSc1cccc(CCC2CC2)c1 + ClCl (chlorine)	reverse of the chlorination of the aromatic ring	29.8	29.2	-21.4
CCC1CC1 (ethylcyclopropane) + CSc1cccc(C)c1 -> CSc1cccc(CCC2CC2)c1 + C (methane)	reverse of the exchange of groups with methane	-4.4	-0.7	0.5
CSc1cccc(CCC(C)C)c1 -> CSc1cccc(CCC2CC2)c1 + [H][H] (hydrogen)	reverse of the opening of the three-membered ring with hydrogen	37.2	29.2	-21.4
C=CCCCCCO + O (water) -> OCCCCCCCO	reverse of the loss of water	-9.7	3.2	-2.3
OCCCCCCC(O)Cl + Cl (hydrogen chloride) -> OCCCCCCCO + ClCl (chlorine)	reverse of the chlorination of a saturated carbon	34.0	33.1	-24.2
O=CCCCCCCO + [H][H] (hydrogen) -> OCCCCCCCO	reverse of the loss of hydrogen from the alcohol	-16.9	-8.5	6.2
CCCCCCO + CCO (ethanol) -> OCCCCCCCO + C (methane)	reverse of the exchange of groups with methane	-4.0	0.0	0.0
CCCC1CN(O)CCO1 -> ON1CCOC(C2CC2)C1 + [H][H] (hydrogen)	reverse of the opening of the three-membered ring with hydrogen	36.4	28.7	-21.1
ON1CCOC(C2CC2)C1Cl + Cl (hydrogen chloride) -> ON1CCOC(C2CC2)C1 + ClCl (chlorine)	reverse of the chlorination of a saturated carbon	32.6	31.5	-23.1
CC(C)C1CN(O)CCO1 -> ON1CCOC(C2CC2)C1 + [H][H] (hydrogen)	reverse of the opening of the three-membered ring with hydrogen	37.3	29.3	-21.5
ON1CCOC(Cl)(C2CC2)C1 + Cl (hydrogen chloride) -> ON1CCOC(C2CC2)C1 + ClCl (chlorine)	reverse of the chlorination of a saturated carbon	33.4	32.3	-23.7
CN(C)c1cnc(Cl)nc1 + Cl (hydrogen chloride) -> CN(C)c1cncnc1 + ClCl (chlorine)	reverse of the chlorination of the aromatic ring	29.6	29.2	-21.4
CN(C)c1cncnc1Cl + Cl (hydrogen chloride) -> CN(C)c1cncnc1 + ClCl (chlorine)	reverse of the chlorination of the aromatic ring	29.2	28.0	-20.5
CN(CCl)c1cncnc1 + Cl (hydrogen chloride) -> CN(C)c1cncnc1 + ClCl (chlorine)	reverse of the chlorination of a saturated carbon	32.3	31.6	-23.1
CN(C)c1cnc([N+](=O)[O-])nc1 + O (water) -> CN(C)c1cncnc1 + O[N+](=O)[O-] (nitric acid)	reverse of the nitration of the aromatic ring with nitric acid	26.3	25.2	-18.5